**Tautomers (computed, isolated molecules, 298.15 K, ±0.016 to 0.04 eV)**

tautomer A: tautomer B; ΔH (A to B) (eV); ΔG (A to B) (eV)
COc1ccc(C(=O)CC=C(O)[SiH3])cc1: COc1ccc(C(=O)CCC(=O)[SiH3])cc1; -0.147; -0.166
COc1ccc(C(O)=CCC(=O)[SiH3])cc1: COc1ccc(C(=O)CCC(=O)[SiH3])cc1; -0.448; -0.442
COc1ccc(C(O)=CC=C(O)[SiH3])cc1: COc1ccc(C(=O)CCC(=O)[SiH3])cc1; -0.499; -0.503
C=C(O)OC(C)O[N+](=O)[O-]: CC(=O)OC(C)O[N+](=O)[O-]; -1.158; -1.183
CCN(C)C(O)=Cc1ccccc1: CCN(C)C(=O)Cc1ccccc1; -0.924; -0.927
C=C(O)CC(C)SC: CSC(C)CC(C)=O; -0.472; -0.526
CSC(C)C=C(C)O: CSC(C)CC(C)=O; -0.324; -0.368
CC(O)=CC(=O)OCc1cccs1: CC(=O)CC(=O)OCc1cccs1; 0.098; 0.057
C=C(O)C=C(O)OCc1cccs1: CC(=O)CC(=O)OCc1cccs1; -1.280; -1.331
C=C(O)CC(=O)OCc1cccs1: CC(=O)CC(=O)OCc1cccs1; -0.407; -0.459
C=C(C)CN=C(O)CS(C)=O: C=C(C)CNC(=O)CS(C)=O; -0.632; -0.635
C=C(C)CNC(O)=CS(C)=O: C=C(C)CNC(=O)CS(C)=O; -0.751; -0.772
COC(CCn1cccc1C)N=C(O)C1C=CN=CC1=NN: COC(CCn1cccc1C)NC(=O)c1ccncc1NN; -1.409; -1.406
COC(CCn1cccc1C)NC(O)=C1C=CN=CC1=NN: COC(CCn1cccc1C)NC(=O)c1ccncc1NN; -0.997; -1.001
COC(CCn1cccc1C)N=C(O)c1ccncc1NN: COC(CCn1cccc1C)NC(=O)c1ccncc1NN; -0.381; -0.381
COC(CCn1cccc1C)NC(O)=C1C=CNC=C1N=N: COC(CCn1cccc1C)NC(=O)c1ccncc1NN; -1.687; -1.645
CN(c1cccnc1)c1cnc2cc(CN)c(C(=N)O)cc2c1: CN(c1cccnc1)c1cnc2cc(CN)c(C(N)=O)cc2c1; -0.571; -0.576
CNC1(CN=c2[nH]cnnc2O)CCCOCC1: CNC1(CNc2ncnnc2O)CCCOCC1; -0.293; -0.344
CNC1(CN=c2nc[nH][nH]c2=O)CCCOCC1: CNC1(CNc2ncnnc2O)CCCOCC1; -0.766; -0.731
CNC1(CN=c2[nH]cn[nH]c2=O)CCCOCC1: CNC1(CNc2ncnnc2O)CCCOCC1; -0.041; -0.029
CNC1(CN=c2nc[nH]nc2O)CCCOCC1: CNC1(CNc2ncnnc2O)CCCOCC1; -0.160; -0.168
CN=C(O)C(C=CO)OC: CNC(=O)C(CC=O)OC; -0.790; -0.835
CNC(O)=C(C=CO)OC: CNC(=O)C(CC=O)OC; -1.209; -1.280
CNC(=O)C(C=CO)OC: CNC(=O)C(CC=O)OC; -0.380; -0.422
CN=C(O)C(CC=O)OC: CNC(=O)C(CC=O)OC; -0.645; -0.660
NCC=C(O)C(=O)C1C=CC(N)=CC1: NCCC(=O)C(O)c1ccc(N)cc1; -1.310; -1.288
NCC=C(O)C(O)c1ccc(N)cc1: NCCC(=O)C(O)c1ccc(N)cc1; -0.450; -0.463
N=C1C=CC(C(O)C(=O)CCN)=CC1: NCCC(=O)C(O)c1ccc(N)cc1; -1.187; -1.176
NCCC(=O)C(=O)C1C=CC(N)=CC1: NCCC(=O)C(O)c1ccc(N)cc1; -1.142; -1.129
CC=C1NC(C#N)=CO1: CCc1nc(C#N)co1; -1.094; -1.075